## Geometry and vibrations, computed (gas phase, Å, at the energy minimum)

### N=C(N)CCC(=O)O, C4H8N2O2

Frequencies (harmonic, cm-1): 47, 87, 177, 246, 265, 348, 399, 433, 481, 535, 586, 606, 750, 812, 846, 857, 921, 962, 1014, 1074, 1108, 1165, 1192, 1246, 1320, 1346, 1379, 1467, 1478, 1481, 1504, 1655, 1711, 1824, 3038, 3069, 3084, 3142, 3283, 3497, 3600, 3721
Zero-point energy: 82.6 kcal/mol
Entropy at 298.15 K (vibrations below 60 cm^-1 counted as 60): 373.3 J/(mol K)
Rotational constants (GHz): 4.589, 1.217, 1.041

16
C4H8N2O2
H 2.1937 -2.0759 0.9786
H 1.2206 -0.3898 2.2513
C -0.9086 1.9492 -0.4894
H 0.0981 1.5446 1.0692
H -0.5966 -1.4374 -1.1052
O -1.2609 2.7185 -1.3459
C 0.6674 -0.8122 0.4633
H -1.8047 0.2476 0.4553
H 1.5675 -2.3219 -0.5832
H 0.4767 -0.1246 -1.5328
C -0.1801 -0.4963 -0.7419
H -2.0573 0.3863 -1.2896
C -1.3251 0.4871 -0.4941
O -0.1323 2.3346 0.5230
N 0.6031 -0.0757 1.5087
N 1.4384 -1.9342 0.3328

### Nc1ccc(C[C@@H](CO)N=O)cc1, C9H12N2O2

Frequencies (harmonic, cm-1): 41, 50, 64, 102, 150, 191, 220, 274, 306, 312, 331, 376, 404, 418, 448, 502, 518, 557, 637, 652, 727, 741, 797, 806, 832, 843, 860, 886, 951, 960, 979, 1000, 1035, 1067, 1099, 1134, 1144, 1177, 1200, 1233, 1239, 1263, 1305, 1335, 1353, 1361, 1376, 1397, 1427, 1473, 1490, 1499, 1560, 1584, 1633, 1658, 1676, 3035, 3044, 3056, 3109, 3115, 3162, 3169, 3180, 3186, 3566, 3668, 3835
Zero-point energy: 128.3 kcal/mol
Entropy at 298.15 K (vibrations below 60 cm^-1 counted as 60): 464.5 J/(mol K)
Rotational constants (GHz): 2.135, 0.385, 0.347

25
C9H12N2O2
H 1.4596 1.5955 -0.0379
H -0.1836 3.8329 0.2936
N 0.6914 -3.4034 -2.3990
C -0.5972 -0.3402 0.1951
C 0.2295 -2.3992 -1.5435
N -0.3566 2.4064 2.7611
C -0.4759 -0.1159 -1.1759
C 0.1158 -2.6291 -0.1716
H -0.6999 0.8662 -1.5728
H 0.3913 -3.2991 -3.3538
H 0.8523 0.8547 2.1809
O 0.1261 3.0948 -0.2364
C -0.2921 -1.6107 0.6795
C 0.9555 2.3144 0.6049
H -0.3845 -1.8143 1.7393
H 1.7177 2.9328 1.0844
C 0.1840 1.5514 1.6649
C -1.0177 0.7621 1.1269
H -1.5648 0.3515 1.9763
H 0.3438 -3.6093 0.2271
C -0.0685 -1.1272 -2.0351
H 0.5212 -4.3377 -2.0662
H 0.0205 -0.9308 -3.0961
H -1.6771 1.4587 0.6099
O -0.2910 3.5952 2.5443

### CCOc1cccc(/N=N/c2ccc(OCBr)cc2C)c1CO, C17H19BrN2O3

Frequencies (harmonic, cm-1): 13, 22, 32, 36, 49, 68, 83, 89, 110, 114, 135, 140, 164, 183, 190, 205, 237, 248, 255, 264, 298, 307, 346, 362, 387, 418, 449, 464, 484, 520, 531, 554, 562, 588, 595, 622, 624, 631, 643, 724, 733, 741, 761, 800, 826, 831, 842, 880, 887, 901, 928, 949, 960, 964, 974, 988, 1018, 1031, 1064, 1067, 1100, 1108, 1113, 1145, 1154, 1187, 1189, 1189, 1207, 1218, 1242, 1256, 1265, 1275, 1300, 1304, 1312, 1334, 1341, 1352, 1380, 1404, 1419, 1432, 1447, 1459, 1487, 1488, 1494, 1495, 1499, 1505, 1510, 1515, 1523, 1532, 1539, 1629, 1635, 1642, 1658, 3015, 3020, 3051, 3054, 3059, 3100, 3122, 3135, 3137, 3141, 3155, 3192, 3196, 3202, 3208, 3224, 3224, 3228, 3769
Zero-point energy: 210.7 kcal/mol
Entropy at 298.15 K (vibrations below 60 cm^-1 counted as 60): 671.8 J/(mol K)
Rotational constants (GHz): 0.453, 0.066, 0.059

42
C17H19BrN2O3
O 5.0623 3.0871 -2.2883
C 5.5473 2.4748 -3.4227
C 3.5696 3.1959 -0.5051
C 1.7118 1.6965 -0.3036
H 3.4139 1.0806 -3.1705
N 0.0885 0.2023 0.1249
H -4.1913 -3.6979 2.3844
H 5.5132 1.3904 -3.3686
H -5.2833 -4.4406 -0.3759
H 1.0506 3.8150 1.4475
H 6.5499 2.8436 -3.5880
H -5.3083 -2.7148 1.4208
H 4.1763 4.0139 -0.1421
C 3.1781 1.5328 -2.2200
C -4.5076 -3.4572 1.3662
H -5.8031 -5.1480 1.1589
H -1.7855 -2.9597 -0.9689
C 2.0692 1.0972 -1.5099
H -4.1051 -1.4899 2.8241
C -2.8057 -1.8098 1.1362
C -3.2488 -1.1373 2.2714
Br 4.5467 2.9590 -5.0430
H -0.9506 1.3706 2.3497
C 2.0731 3.4454 1.4930
C -1.6832 -1.3507 0.4282
C -1.1791 -2.0775 -0.7979
H -1.2776 -1.4231 -1.6687
H -4.1570 -5.4181 0.5716
C 2.4558 2.7737 0.2054
O -3.4085 -2.9228 0.6413
C -4.9654 -4.6929 0.6334
H 0.6823 -1.7318 -0.5190
C -2.5784 0.0068 2.7075
C -1.0448 -0.1971 0.8874
N 0.5889 1.3007 0.4620
H 2.1241 2.7486 2.3279
C 3.9334 2.5792 -1.6984
H 2.7410 4.2796 1.6951
H -2.9303 0.5162 3.5933
C -1.4793 0.4885 2.0255
H 1.4583 0.2983 -1.9030
O 0.1585 -2.5273 -0.6620

### CCOc1cccc(/N=N\c2ccc(OCBr)cc2C)c1CO, C17H19BrN2O3

Frequencies (harmonic, cm-1): 17, 22, 36, 43, 52, 65, 87, 98, 101, 110, 115, 133, 160, 201, 204, 225, 231, 259, 265, 285, 306, 330, 352, 362, 417, 439, 451, 454, 466, 498, 517, 528, 545, 571, 601, 609, 619, 652, 686, 702, 734, 744, 750, 792, 828, 838, 844, 862, 869, 876, 918, 937, 954, 976, 977, 986, 1020, 1025, 1051, 1062, 1097, 1105, 1108, 1134, 1151, 1185, 1186, 1190, 1198, 1210, 1220, 1246, 1256, 1278, 1297, 1311, 1312, 1321, 1347, 1358, 1377, 1404, 1418, 1429, 1434, 1449, 1486, 1493, 1495, 1499, 1504, 1506, 1510, 1515, 1533, 1534, 1567, 1634, 1639, 1642, 1650, 3022, 3035, 3044, 3053, 3068, 3096, 3102, 3134, 3134, 3135, 3140, 3187, 3187, 3198, 3202, 3205, 3211, 3226, 3812
Zero-point energy: 210.5 kcal/mol
Entropy at 298.15 K (vibrations below 60 cm^-1 counted as 60): 668.7 J/(mol K)
Rotational constants (GHz): 0.410, 0.087, 0.081

42
C17H19BrN2O3
C -1.8283 -0.0798 -2.7128
H 1.1729 3.3070 2.1050
O -0.4918 2.1232 2.4619
H 4.0937 0.2858 3.0224
C -2.6479 -1.7937 -1.2253
H 3.3301 1.6408 4.9818
C -1.7596 0.2337 -0.3053
H -0.1214 3.3565 0.9036
C 1.5748 0.4656 -1.3276
H 3.4064 -0.8834 1.1833
C 0.4464 2.7021 1.5591
H 3.7641 -0.0011 5.4723
H 1.3807 0.3560 -2.3851
H -2.5812 -1.3707 0.8691
C 2.4734 -0.3593 -0.6754
C 2.7137 -0.2194 0.6914
H -2.1192 -0.1473 -4.8344
C -2.3998 -1.3377 -2.5134
H -2.6070 -3.9357 -2.6754
O 2.1749 0.9832 2.7372
H -3.6182 -4.8725 -1.5174
C 1.1614 1.6538 0.7520
C 2.0484 0.7785 1.3938
C -3.4221 -3.9046 -1.9578
C 3.0951 0.1604 3.4469
O -3.2052 -3.0171 -0.9323
H -1.8419 1.4791 -4.1805
C -1.5625 0.4299 -4.0993
C 3.0595 0.5912 4.8912
C -1.4833 0.6821 -1.5981
C 0.9173 1.4584 -0.5998
H -0.5019 0.3606 -4.3473
N -0.9892 2.0111 -1.8264
H -2.6780 -1.9216 -3.3783
H 2.0645 0.4508 5.3090
H 0.0234 1.5988 3.0814
C -2.3477 -1.0039 -0.1197
H 2.8038 -0.8875 3.3409
Br -5.0345 -3.4932 -3.0117
N 0.0764 2.3945 -1.3033
H 2.9927 -1.1304 -1.2266
H -1.5325 0.8556 0.5506

### CSc1ccnc(OC(C)=O)c1, C8H9NO2S

Frequencies (harmonic, cm-1): 31, 58, 68, 89, 92, 180, 195, 243, 266, 309, 342, 398, 454, 460, 558, 582, 610, 694, 708, 750, 758, 836, 860, 894, 959, 978, 987, 992, 1009, 1037, 1071, 1128, 1140, 1247, 1248, 1295, 1322, 1359, 1410, 1426, 1478, 1480, 1486, 1493, 1506, 1598, 1632, 1818, 3049, 3068, 3142, 3144, 3153, 3184, 3185, 3204, 3253
Zero-point energy: 100.0 kcal/mol
Entropy at 298.15 K (vibrations below 60 cm^-1 counted as 60): 461.9 J/(mol K)
Rotational constants (GHz): 1.345, 0.532, 0.397

21
C8H9NO2S
H 0.2819 1.0456 -0.1004
H 4.2962 -1.1343 0.2446
H -1.2966 4.1389 0.8354
C -0.1310 -1.0359 -0.3951
H -2.9350 -2.6090 -0.2944
C 2.1869 -0.9630 0.1207
H -0.2856 2.7618 1.3086
O 1.1785 -1.3731 -0.6989
H -3.7873 -0.3398 0.2016
O 2.0292 -0.2941 1.1031
C -1.8216 0.5585 0.0928
C -2.2558 -1.7689 -0.2438
H 3.6447 -1.1470 -1.4159
S -2.4555 2.1446 0.4634
C -0.4795 0.2862 -0.1363
N -0.9610 -2.0521 -0.4539
C -0.9655 3.1435 0.5508
H -0.4687 3.1973 -0.4147
H 3.4661 -2.5714 -0.4052
C -2.7330 -0.5038 0.0306
C 3.4928 -1.4840 -0.3929